## Reaction thermochemistry, computed (gas phase, 298.15 K, from a machine-learned potential, ±3 kJ/mol)

reaction: reaction enthalpy (kJ/mol); Gibbs energy of reaction (kJ/mol)
- CS(=O)(=O)C1=NCCO1 + ClCl ⇌ CS(=O)(=O)C1=NCC(Cl)O1 + Cl: -126.1; -121.1
- CS(=O)(=O)C1=NCCO1 + [H][H] ⇌ CS(=O)(=O)C1NCCO1: -86.6; -48.4
- CS(=O)(=O)C1=NCCO1 + ClCl ⇌ CS(=O)(=O)C1=NC(Cl)CO1 + Cl: -121.8; -117.3